# Calculated electron affinities of radicals (gas phase, 298.15 K, ±0.02 eV)

radical: anion; electron affinity (eV)
CC(C[O])N(C)C: CC(C[O-])N(C)C; 1.834
C[C](CO)S(C)(=O)=O: C[C-](CO)S(C)(=O)=O; 2.067
CC(C[O])P(C)C: CC(C[O-])P(C)C; 2.103
CC(CO)C[CH]C(=O)O: CC(CO)C[CH-]C(=O)O; 2.182
CC(C[O])CC=O: CC(C[O-])CC=O; 2.230
CC([CH]C=O)CO: CC([CH-]C=O)CO; 2.320
CC(C[O])OC(F)(F)F: CC(C[O-])OC(F)(F)F; 2.404
[CH2]S(=O)(=O)C(C)CO: [CH2-]S(=O)(=O)C(C)CO; 2.589
CC(C[O])[N+](=O)[O-]: CC(C[O-])[N+](=O)[O-]; 2.671
CC(C[O])S(C)(=O)=O: CC(C[O-])S(C)(=O)=O; 2.721
CC(CO)CCC([O])=O: CC(CO)CCC(=O)[O-]; 3.889